Calculated positions (bohr), molecules relaxed and distorted. Atoms in the order of the SMILES, hydrogens last

# COC(=O)C[C@](O)(C#N)CN

Relaxed:
atom x y z
C1 -1.393 -5.092 4.591
O2 0.276 -3.445 3.223
C3 -0.875 -1.686 1.844
O4 -3.151 -1.471 1.721
C5 0.980 0.009 0.516
C6 -0.121 1.159 -1.899
O7 -2.344 2.536 -1.421
C8 -0.616 -0.902 -3.742
N9 -0.939 -2.531 -5.162
C10 1.740 3.010 -3.106
N11 2.287 5.023 -1.320
H12 -0.170 -6.351 5.641
H13 -2.573 -6.140 3.279
H14 -2.585 -4.000 5.856
H15 1.470 1.570 1.770
H16 2.699 -1.041 0.107
H17 -3.412 1.460 -0.395
H18 3.478 2.003 -3.553
H19 0.891 3.647 -4.880
H20 3.644 6.171 -2.014
H21 0.717 6.081 -1.057

0.3346 hartree higher:
atom x y z
C1 -1.353 -5.515 4.412
O2 0.494 -3.670 2.922
C3 -0.826 -1.516 1.804
O4 -2.933 -1.620 2.218
C5 1.326 -0.019 0.389
C6 -0.130 1.103 -1.607
O7 -2.605 2.827 -1.644
C8 -0.527 -1.039 -3.876
N9 -1.011 -2.457 -5.140
C10 1.749 3.353 -3.305
N11 2.292 5.017 -1.304
H12 -0.292 -6.404 5.507
H13 -2.497 -6.179 3.419
H14 -2.704 -4.016 5.763
H15 1.635 1.483 2.034
H16 3.124 -0.928 0.044
H17 -3.413 1.309 -0.565
H18 2.992 1.649 -3.644
H19 0.877 3.761 -5.244
H20 3.667 6.194 -1.907
H21 1.035 6.109 -1.138

# C=CCCSSCC(F)(F)F

0.0330 hartree higher:
atom x y z
C1 -0.729 2.882 -5.373
C2 -0.862 4.092 -3.269
C3 0.607 3.511 -0.925
C4 -1.174 2.347 1.087
S5 0.446 1.693 4.052
S6 3.151 -1.069 3.081
C7 1.462 -3.872 3.537
C8 0.129 -5.286 1.365
F9 -1.739 -3.728 0.435
F10 -0.876 -7.450 1.961
F11 1.774 -5.675 -0.442
H12 -1.847 3.421 -7.087
H13 0.705 1.353 -5.633
H14 -2.324 5.642 -2.980
H15 1.545 5.048 -0.198
H16 1.913 1.951 -1.346
H17 -2.231 0.730 0.407
H18 -2.472 3.787 1.699
H19 -0.102 -3.790 5.199
H20 2.824 -5.410 4.350

Relaxed:
atom x y z
C1 -0.702 2.850 -5.462
C2 -0.943 4.043 -3.259
C3 0.532 3.389 -0.934
C4 -1.191 2.357 1.127
S5 0.444 1.625 4.053
S6 3.016 -1.056 3.091
C7 1.398 -4.011 3.699
C8 0.174 -5.173 1.405
F9 -1.641 -3.712 0.430
F10 -0.899 -7.383 2.020
F11 1.843 -5.632 -0.429
H12 -1.821 3.371 -7.088
H13 0.637 1.320 -5.690
H14 -2.307 5.567 -3.088
H15 1.511 5.054 -0.208
H16 1.961 1.978 -1.395
H17 -2.212 0.696 0.481
H18 -2.574 3.775 1.713
H19 -0.028 -3.720 5.146
H20 2.806 -5.345 4.388

# C=C/C=N/Cc1ccccc1

0.2447 hartree higher:
atom x y z
C1 6.586 4.871 1.979
C2 4.690 3.822 2.731
C3 3.804 1.418 1.368
N4 1.958 0.044 2.215
C5 1.367 -2.181 0.278
C6 -1.008 -1.854 -0.419
C7 -1.842 -2.369 -2.995
C8 -4.386 -2.125 -3.975
C9 -6.217 -1.445 -1.896
C10 -6.042 -1.578 0.304
C11 -3.202 -1.575 1.161
H12 6.876 6.742 3.038
H13 7.704 5.214 0.532
H14 3.560 3.842 4.599
H15 4.932 0.683 -0.426
H16 2.794 -2.160 -1.278
H17 2.012 -3.811 1.488
H18 -0.222 -2.462 -4.540
H19 -4.868 -2.774 -5.808
H20 -8.111 -1.792 -2.948
H21 -7.156 -0.687 1.631
H22 -2.803 -1.276 3.193

Relaxed:
atom x y z
C1 6.596 5.103 2.153
C2 4.658 3.630 2.824
C3 3.880 1.459 1.320
N4 2.031 0.072 1.987
C5 1.408 -2.037 0.341
C6 -1.292 -1.864 -0.553
C7 -1.880 -2.182 -3.095
C8 -4.375 -2.063 -3.921
C9 -6.305 -1.614 -2.202
C10 -5.730 -1.284 0.344
C11 -3.240 -1.408 1.165
H12 7.158 6.711 3.274
H13 7.662 4.722 0.450
H14 3.573 3.990 4.521
H15 4.965 1.084 -0.406
H16 2.677 -2.152 -1.292
H17 1.645 -3.764 1.448
H18 -0.378 -2.520 -4.445
H19 -4.804 -2.313 -5.904
H20 -8.245 -1.515 -2.836
H21 -7.224 -0.927 1.691
H22 -2.783 -1.126 3.134

# CCC[SiH3]

0.0110 hartree higher:
atom x y z
C1 -2.587 1.596 2.465
C2 -1.402 0.717 -0.004
C3 1.167 -0.549 0.388
Si4 2.428 -1.543 -2.658
H5 -1.364 2.951 3.418
H6 -2.878 0.008 3.743
H7 -4.410 2.499 2.149
H8 -2.681 -0.596 -0.953
H9 -1.187 2.330 -1.276
H10 2.457 0.763 1.329
H11 0.965 -2.164 1.662
H12 3.056 0.485 -4.355
H13 1.042 -3.537 -3.875
H14 5.153 -2.840 -2.091

Relaxed:
atom x y z
C1 -2.587 1.596 2.465
C2 -1.402 0.717 -0.004
C3 1.167 -0.549 0.388
Si4 2.675 -1.659 -2.605
H5 -1.364 2.951 3.418
H6 -2.878 0.008 3.743
H7 -4.410 2.499 2.149
H8 -2.681 -0.596 -0.953
H9 -1.187 2.330 -1.276
H10 2.457 0.763 1.329
H11 0.965 -2.164 1.662
H12 3.056 0.485 -4.355
H13 1.042 -3.537 -3.875
H14 5.153 -2.840 -2.091